# Isomers of C9H16N2OS2, computed (isolated molecules, 298.15 K, machine-learned potential, ±3 kJ/mol)

{"isomer": "CC(C)[C@H](C)SCCc1nsc(O)n1", "delta_h_relative_to_the_lowest_isomer_listed_kj_per_mol": 0.0}
{"isomer": "CS[C@H](C)Oc1nc(C(C)(C)C)ns1", "delta_h_relative_to_the_lowest_isomer_listed_kj_per_mol": 16.9}
{"isomer": "C1CSC(/N=N/[C@H]2CCCOC2)SC1", "delta_h_relative_to_the_lowest_isomer_listed_kj_per_mol": 187.7}